Conformers, calculated (gas phase, atoms numbered as in the SMILES, hydrogens last, ±0.004 eV)

**C[C@@]1(Cc2ccnnc2)CNCS[C@H]1/C=N\c1cc[nH]c1**

| conformer | shape | ΔE (eV) |
| --- | --- | --- |
| 1 | C1-C2-C3-C4 -63°; C2-C3-C4-C5 79°; S13-C14-C15-N16 -101°; C15-N16-C17-C18 -137°; C1 on C2 axial; C3 on C2 equatorial; C15 on C14 equatorial | 0.000 |
| 2 | C1-C2-C3-C4 -57°; C2-C3-C4-C5 87°; S13-C14-C15-N16 -111°; C15-N16-C17-C18 86°; C1 on C2 equatorial; C3 on C2 axial; C15 on C14 axial | 0.003 |
| 3 | C1-C2-C3-C4 64°; C2-C3-C4-C5 87°; S13-C14-C15-N16 -104°; C15-N16-C17-C18 45°; C1 on C2 equatorial; C3 on C2 axial; C15 on C14 axial | 0.038 |
| 4 | C1-C2-C3-C4 61°; C2-C3-C4-C5 93°; S13-C14-C15-N16 -109°; C15-N16-C17-C18 42°; C1 on C2 axial; C3 on C2 equatorial; C15 on C14 equatorial | 0.072 |

**CC1(Cc2ncccn2)COCOC1**

| conformer | shape | ΔE (eV) |
| --- | --- | --- |
| 1 | C1-C2-C3-C4 56°; C2-C3-C4-N5 -99°; C1 on C2 axial; C3 on C2 equatorial | 0.000 |
| 2 | C1-C2-C3-C4 -48°; C2-C3-C4-N5 101°; C1 on C2 equatorial; C3 on C2 axial | 0.006 |
| 3 | C1-C2-C3-C4 180°; C2-C3-C4-N5 90°; C1 on C2 axial; C3 on C2 equatorial | 0.020 |
| 4 | C1-C2-C3-C4 -180°; C2-C3-C4-N5 90°; C1 on C2 equatorial; C3 on C2 axial | 0.100 |
| 5 | C1-C2-C3-C4 167°; C2-C3-C4-N5 87° | 0.177 |

**C[C@@]1(Cc2ncnc(Br)c2SCN2C[C@@H](C=O)[C@@H]2O)CCCS1**

| conformer | shape | ΔE (eV) |
| --- | --- | --- |
| 1 | C1-C2-C3-C4 56°; C2-C3-C4-N5 81°; C8-C10-S11-C12 80°; C10-S11-C12-N13 67°; S11-C12-N13-C14 83° | 0.000 |
| 2 | C1-C2-C3-C4 56°; C2-C3-C4-N5 80°; C8-C10-S11-C12 80°; C10-S11-C12-N13 67°; S11-C12-N13-C14 82° | 0.001 |
| 3 | C1-C2-C3-C4 51°; C2-C3-C4-N5 38°; C8-C10-S11-C12 134°; C10-S11-C12-N13 109°; S11-C12-N13-C14 82° | 0.025 |
| 4 | C1-C2-C3-C4 69°; C2-C3-C4-N5 -78°; C8-C10-S11-C12 -99°; C10-S11-C12-N13 64°; S11-C12-N13-C14 82° | 0.071 |
| 5 | C1-C2-C3-C4 58°; C2-C3-C4-N5 74°; C8-C10-S11-C12 104°; C10-S11-C12-N13 -71°; S11-C12-N13-C14 87° | 0.118 |

**C[C@@]1(Cc2ncnc(Br)c2SCN2C[C@@H](C=O)[C@H]2O)CCCS1**

| conformer | shape | ΔE (eV) |
| --- | --- | --- |
| 1 | C1-C2-C3-C4 60°; C2-C3-C4-N5 79°; C8-C10-S11-C12 78°; C10-S11-C12-N13 66°; S11-C12-N13-C14 79°; hydrogen bond O19-H···O17 2.00 Å | 0.000 |
| 2 | C1-C2-C3-C4 -69°; C2-C3-C4-N5 84°; C8-C10-S11-C12 75°; C10-S11-C12-N13 79°; S11-C12-N13-C14 -178° | 0.024 |
| 3 | C1-C2-C3-C4 57°; C2-C3-C4-N5 83°; C8-C10-S11-C12 73°; C10-S11-C12-N13 76°; S11-C12-N13-C14 169°; hydrogen bond O19-H···O17 1.99 Å | 0.027 |
| 4 | C1-C2-C3-C4 60°; C2-C3-C4-N5 81°; C8-C10-S11-C12 67°; C10-S11-C12-N13 136°; S11-C12-N13-C14 -76° | 0.070 |
| 5 | C1-C2-C3-C4 66°; C2-C3-C4-N5 4°; C8-C10-S11-C12 93°; C10-S11-C12-N13 155°; S11-C12-N13-C14 -78°; hydrogen bond O19-H···O17 1.99 Å | 0.071 |

**C[C@@]1(Cc2ncnc(Br)c2SCN2C[C@H](C=O)[C@@H]2O)CCCS1**

| conformer | shape | ΔE (eV) |
| --- | --- | --- |
| 1 | C1-C2-C3-C4 -68°; C2-C3-C4-N5 80°; C8-C10-S11-C12 78°; C10-S11-C12-N13 66°; S11-C12-N13-C14 82° | 0.000 |
| 2 | C1-C2-C3-C4 59°; C2-C3-C4-N5 79°; C8-C10-S11-C12 75°; C10-S11-C12-N13 -155°; S11-C12-N13-C14 -54° | 0.040 |
| 3 | C1-C2-C3-C4 53°; C2-C3-C4-N5 68°; C8-C10-S11-C12 -71°; C10-S11-C12-N13 -154°; S11-C12-N13-C14 -55° | 0.060 |
| 4 | C1-C2-C3-C4 -56°; C2-C3-C4-N5 -26°; C8-C10-S11-C12 78°; C10-S11-C12-N13 65°; S11-C12-N13-C14 -166°; hydrogen bond O19-H···O17 2.03 Å | 0.154 |
| 5 | C1-C2-C3-C4 62°; C2-C3-C4-N5 81°; C8-C10-S11-C12 76°; C10-S11-C12-N13 72°; S11-C12-N13-C14 -88°; hydrogen bond O19-H···O17 2.02 Å | 0.177 |

**C[C@@]1(Cc2ncnc(Br)c2SCN2C[C@H](C=O)[C@H]2O)CCCS1**

| conformer | shape | ΔE (eV) |
| --- | --- | --- |
| 1 | C1-C2-C3-C4 55°; C2-C3-C4-N5 78°; C8-C10-S11-C12 98°; C10-S11-C12-N13 -64°; S11-C12-N13-C14 -83° | 0.000 |
| 2 | C1-C2-C3-C4 54°; C2-C3-C4-N5 79°; C8-C10-S11-C12 62°; C10-S11-C12-N13 50°; S11-C12-N13-C14 -179° | 0.075 |
| 3 | C1-C2-C3-C4 56°; C2-C3-C4-N5 81°; C8-C10-S11-C12 78°; C10-S11-C12-N13 66°; S11-C12-N13-C14 81° | 0.127 |
| 4 | C1-C2-C3-C4 55°; C2-C3-C4-N5 79°; C8-C10-S11-C12 104°; C10-S11-C12-N13 -65°; S11-C12-N13-C14 -179° | 0.169 |
| 5 | C1-C2-C3-C4 -50°; C2-C3-C4-N5 -76°; C8-C10-S11-C12 -76°; C10-S11-C12-N13 -48°; S11-C12-N13-C14 -116° | 0.186 |